Tautomeric equilibria, computed (isolated molecules, 298.15 K, ±1.7 kJ/mol):

| tautomer A | tautomer B | ΔH (A to B) (kJ/mol) | ΔG (A to B) (kJ/mol) |
| --- | --- | --- | --- |
| C=C(O)ON=CB(O)O | CC(=O)ON=CB(O)O | -96.5 | -101.1 |
| C=C(O)OCCCCl | CC(=O)OCCCCl | -110.2 | -110.9 |
| COC(O)=NCSC | COC(=O)NCSC | -76.3 | -79.1 |
| C=C(O)NC=CC1CC1 | CC(=O)NC=CC1CC1 | -101.2 | -102.3 |
| C=C(O)N=CCC1CC1 | CC(=O)NC=CC1CC1 | -95.1 | -98.0 |
| CC(O)=NC=CC1CC1 | CC(=O)NC=CC1CC1 | -47.4 | -48.0 |
| CC(=O)N=CCC1CC1 | CC(=O)NC=CC1CC1 | -31.4 | -30.9 |
| NCCC=NC=C(O)O | NCCC=NCC(=O)O | -65.5 | -66.8 |
| CN(C)C(O)=CC(F)F | CN(C)C(=O)CC(F)F | -86.1 | -90.8 |
| [N-]=[N+]=NCC=[N+]([O-])O | [N-]=[N+]=NCC[N+](=O)[O-] | -53.0 | -50.1 |